Acidities, computed (gas phase, 298.15 K, ±2 kJ/mol):

CNc1coc(OC)c1

ion formed: atom, deprotonation enthalpy (kJ/mol)
- C[N-]c1coc(OC)c1: N, 1549

CNc1csc(Cl)c1

- C[N-]c1csc(Cl)c1: N, 1510

CNc1csc(NN)c1

- CNc1csc([N-]N)c1: N, 1500
- C[N-]c1csc(NN)c1: N, 1528
- CNc1csc(N[NH-])c1: N, 1583

CNc1cscc1C

- C[N-]c1cscc1C: N, 1530

CNc1csnn1

- C[N-]c1csnn1: N, 1499

CNc1n[nH]c(OC)n1

- CNc1n[n-]c(OC)n1: N, 1454
- C[N-]c1n[nH]c(OC)n1: N, 1546

CNc1n[nH]c2ncc(S(=O)(=O)Nc3ccccc3F)cc12

- CNc1n[nH]c2ncc(S(=O)(=O)[N-]c3ccccc3F)cc12: N, 1380
- CNc1n[n-]c2ncc(S(=O)(=O)Nc3ccccc3F)cc12: N, 1406
- C[N-]c1n[nH]c2ncc(S(=O)(=O)Nc3ccccc3F)cc12: N, 1456

CNc1nc(N)n[nH]1

- CNc1nc(N)n[n-]1: N, 1458
- C[N-]c1nc(N)n[nH]1: N, 1485
- CNc1nc([NH-])n[nH]1: N, 1560